# Electron affinities of radicals, computed (gas phase, 298.15 K, ±0.02 eV)

radical,anion,electron affinity (eV)
CN(C)C1CN(C([O])=O)CCO1,CN(C)C1CN(C(=O)[O-])CCO1,3.492